Isomers (calculated, gas phase, 298.15 K):

C14H12O3 (±3 kJ/mol)

| isomer | enthalpy above the lowest of these (kJ/mol) |
| --- | --- |
| CC(=O)Oc1cccc2ccc(C(C)=O)cc12 | 0.0 |
| COC(=O)c1cccc2ccc(C(C)=O)cc12 | 6.6 |
| COc1ccc(-c2ccc(C(=O)O)cc2)cc1 | 22.7 |
| COC(=O)c1cccc(Oc2ccccc2)c1 | 72.4 |
| COC(=O)c1cccc(/C=C/c2ccco2)c1 | 127.1 |
| O=C[C@H](/C=C\Oc1ccccc1)c1ccco1 | 255.7 |

C4H6N4O (±0.8 kJ/mol)

| isomer | enthalpy above the lowest of these (kJ/mol) |
| --- | --- |
| Cc1cnn(/C=N\O)n1 | 0.0 |
| Cc1cnn(/C=N/O)n1 | 5.3 |

C8H10BrNO2 (±0.9 kJ/mol)

| isomer | enthalpy above the lowest of these (kJ/mol) |
| --- | --- |
| O=C1NC(=O)[C@H](C2CCC2)[C@H]1Br | 0.0 |
| O=C1NC(=O)[C@H](C2CCC2)[C@@H]1Br | 1.5 |

C9H16O2 (±0.9 kJ/mol)

| isomer | enthalpy above the lowest of these (kJ/mol) |
| --- | --- |
| CCO[C@H]1CC[C@H](C(C)=O)C1 | 0.0 |
| CCO[C@H]1CC[C@@H](C(C)=O)C1 | 1.4 |